# Isomers, computed (gas phase, 298.15 K)

## C3H4N4OS (±0.4 kcal/mol)

isomer	enthalpy above the lowest of these (kcal/mol)
NCC(=O)c1nnns1	48.9
CC(=O)Nc1nnsn1	18.5
N#CNC(=S)NC(N)=O	0.0

## C6H7N3O2 (±0.5 kcal/mol)

isomer	enthalpy above the lowest of these (kcal/mol)
CCc1ccc([N+](=O)[O-])nn1	119.8
COCc1nncnc1C=O	84.5
C=C(O)c1nncc(OC)n1	68.8
NC(=O)c1cc(NO)ccn1	50.1
CC(=O)N[C@@H]1C(=O)N[C@H]1C#N	37.0
CC(=O)Oc1cnc(N)nc1	21.2
CC(=O)NC(=O)n1ccnc1	16.8
CC(=O)Nc1nccc(O)n1	8.2
NC(=O)c1ccc(C(N)=O)[nH]1	0.0

## C8H17N4O3PS (±0.3 kcal/mol)

isomer	enthalpy above the lowest of these (kcal/mol)
C[P@@](CCCO)NS(=O)(=O)[C@@]1(N)CCN1C#N	0.8
C[P@@](CCCO)NS(=O)(=O)[C@]1(N)CCN1C#N	0.0

## C7H10N2O3 (±0.2 kcal/mol)

isomer	enthalpy above the lowest of these (kcal/mol)
COC(=O)[C@@](N)(C#N)C[C@@H]1CO1	0.1
COC(=O)[C@@](N)(C#N)C[C@H]1CO1	0.0

## C8H15N (±0.19 kcal/mol)

isomer	enthalpy above the lowest of these (kcal/mol)
C1C[C@@H]2CC[C@H]2CCN1	0.3
C1C[C@@H]2CC[C@@H]2CCN1	0.0

## C3H3F2N (±0.3 kcal/mol)

isomer	enthalpy above the lowest of these (kcal/mol)
FC(F)[C@@H]1C=N1	42.3
[C-]#[N+]CC(F)F	23.3
N#CCC(F)F	0.0